Calculated positions (Å), relaxed molecules. Atoms in the order of the SMILES, hydrogens last

Positions:
C1 -2.19 2.20 -1.73
C2 -2.58 0.81 -1.24
C3 -1.43 0.09 -0.63
C4 -1.16 -0.40 0.59
C5 0.24 -0.85 0.23
P6 1.60 0.06 1.06
C7 3.03 -0.86 0.35
C8 1.53 -0.76 2.71
C9 -0.09 -0.30 -1.21
H10 -3.04 2.71 -2.18
H11 -1.40 2.14 -2.48
H12 -1.82 2.81 -0.91
H13 -2.97 0.22 -2.08
H14 -3.39 0.88 -0.50
H15 -1.71 -0.43 1.52
H16 0.41 -1.93 0.27
H17 3.10 -0.64 -0.72
H18 2.93 -1.94 0.48
H19 3.95 -0.53 0.82
H20 0.63 -0.44 3.23
H21 1.53 -1.85 2.63
H22 2.39 -0.45 3.31
H23 -0.11 -1.07 -1.98
H24 0.54 0.52 -1.53

Bonds of each atom but hydrogen, with their lengths:
C1: C2 1.52, H10 1.09, H11 1.09, H12 1.09
C2: C1 1.52, C3 1.49, H13 1.10, H14 1.10
C3: C2 1.49, C4 1.34, C9 1.51
C4: C3 1.34, C5 1.51, H15 1.08
C5: C4 1.51, P6 1.83, C9 1.58, H16 1.09
P6: C5 1.83, C7 1.84, C8 1.84
C7: P6 1.84, H17 1.09, H18 1.09, H19 1.08
C8: P6 1.84, H20 1.09, H21 1.09, H22 1.09
C9: C3 1.51, C5 1.58, H23 1.09, H24 1.08

Double bond: C3=C4

SMILES: CCC1=C[C@H](P(C)C)C1

Positions:
N1 0.66 3.49 2.45
C2 0.50 2.18 1.98
C3 -0.63 1.44 2.34
C4 -0.77 0.12 1.93
C5 0.22 -0.50 1.16
C6 0.04 -1.93 0.69
C7 -1.03 -2.00 -0.37
S8 -2.56 -2.48 -0.03
C9 -0.66 -1.56 -1.69
C10 -1.39 -1.32 -2.83
C11 -0.47 -0.88 -3.81
C12 0.76 -0.90 -3.22
O13 0.66 -1.30 -1.93
C14 1.34 0.25 0.81
C15 1.49 1.57 1.22
H16 1.27 4.05 1.87
H17 -0.20 3.97 2.65
H18 -1.40 1.90 2.94
H19 -1.65 -0.44 2.20
H20 -0.27 -2.56 1.53
H21 0.98 -2.30 0.30
H22 -2.45 -1.43 -2.91
H23 -0.67 -0.60 -4.83
H24 1.75 -0.66 -3.56
H25 2.12 -0.21 0.20
H26 2.38 2.12 0.94

Bonds of each atom but hydrogen, with their lengths:
N1: C2 1.40, H16 1.01, H17 1.00
C2: N1 1.40, C3 1.40, C15 1.39
C3: C2 1.40, C4 1.39, H18 1.08
C4: C3 1.39, C5 1.40, H19 1.08
C5: C4 1.40, C6 1.52, C14 1.39
C6: C5 1.52, C7 1.51, H20 1.09, H21 1.08
C7: C6 1.51, S8 1.64, C9 1.44
S8: C7 1.64
C9: C7 1.44, C10 1.37, O13 1.37
C10: C9 1.37, C11 1.41, H22 1.07
C11: C10 1.41, C12 1.36, H23 1.08
C12: C11 1.36, O13 1.35, H24 1.07
O13: C9 1.37, C12 1.35
C14: C5 1.39, C15 1.39, H25 1.09
C15: C2 1.39, C14 1.39, H26 1.08

Double bond: C7=S8
Aromatic bonds: C2:C3, C2:C15, C3:C4, C4:C5, C5:C14, C9:C10, C9:O13, C10:C11, C11:C12, C12:O13, C14:C15

SMILES: Nc1ccc(CC(=S)c2ccco2)cc1

Positions:
C1 -4.14 2.00 -1.29
C2 -3.22 0.80 -1.29
O3 -3.53 -0.25 -1.84
N4 -2.05 0.94 -0.64
C5 -1.13 -0.17 -0.60
O6 -1.69 -1.32 -0.02
C7 0.09 0.23 0.23
O8 0.26 1.39 0.53
C9 1.00 -0.89 0.62
C10 2.37 -0.44 1.11
C11 3.19 0.16 -0.03
C12 3.12 -1.61 1.74
H13 -5.01 1.76 -0.70
H14 -3.67 2.89 -0.89
H15 -4.47 2.18 -2.31
H16 -1.78 1.78 -0.17
H17 -0.80 -0.39 -1.62
H18 -2.45 -1.53 -0.59
H19 1.09 -1.59 -0.22
H20 0.47 -1.45 1.40
H21 2.22 0.33 1.87
H22 3.35 -0.58 -0.81
H23 2.68 1.02 -0.47
H24 4.16 0.49 0.33
H25 3.26 -2.41 1.01
H26 4.10 -1.31 2.09
H27 2.57 -2.02 2.58

Bonds of each atom but hydrogen, with their lengths:
C1: C2 1.51, H13 1.08, H14 1.08, H15 1.09
C2: C1 1.51, O3 1.23, N4 1.35
O3: C2 1.23
N4: C2 1.35, C5 1.44, H16 1.00
C5: N4 1.44, O6 1.40, C7 1.53, H17 1.09
O6: C5 1.40, H18 0.97
C7: C5 1.53, O8 1.21, C9 1.49
O8: C7 1.21
C9: C7 1.49, C10 1.52, H19 1.10, H20 1.10
C10: C9 1.52, C11 1.53, C12 1.53, H21 1.09
C11: C10 1.53, H22 1.09, H23 1.09, H24 1.09
C12: C10 1.53, H25 1.09, H26 1.08, H27 1.08

Double bonds: C2=O3, C7=O8

SMILES: CC(=O)N[C@H](O)C(=O)CC(C)C

Positions:
C1 -0.10 -1.80 1.15
C2 -0.15 -0.30 1.33
O3 0.38 0.28 2.25
N4 -0.95 0.38 0.39
C5 -0.63 1.73 0.03
C6 -0.51 0.63 -0.97
C7 0.87 0.23 -1.38
F8 1.25 0.99 -2.44
F9 0.89 -1.06 -1.78
H10 0.88 -2.07 0.76
H11 -0.86 -2.14 0.46
H12 -0.22 -2.27 2.12
H13 -1.47 2.41 -0.04
H14 0.28 2.14 0.44
H15 -1.26 0.50 -1.74
H16 1.60 0.36 -0.58

Bonds of each atom but hydrogen, with their lengths:
C1: C2 1.51, H10 1.09, H11 1.08, H12 1.08
C2: C1 1.51, O3 1.21, N4 1.41
O3: C2 1.21
N4: C2 1.41, C5 1.43, C6 1.45
C5: N4 1.43, C6 1.49, H13 1.08, H14 1.08
C6: N4 1.45, C5 1.49, C7 1.49, H15 1.08
C7: C6 1.49, F8 1.36, F9 1.35, H16 1.09
F8: C7 1.36
F9: C7 1.35

Double bond: C2=O3

SMILES: CC(=O)N1C[C@H]1C(F)F

Positions:
F1 2.15 -0.13 1.55
C2 0.92 -0.62 1.75
F3 1.00 -1.95 1.65
F4 0.57 -0.33 3.01
C5 -0.08 -0.09 0.77
N6 0.06 1.32 0.45
C7 0.34 0.31 -0.60
Si8 -0.86 0.05 -2.00
H9 -1.07 -0.50 0.93
H10 -0.86 1.73 0.32
H11 1.40 0.23 -0.79
H12 -0.76 -1.32 -2.53
H13 -0.61 1.02 -3.08
H14 -2.20 0.28 -1.43

Bonds of each atom but hydrogen, with their lengths:
F1: C2 1.34
C2: F1 1.34, F3 1.34, F4 1.34, C5 1.50
F3: C2 1.34
F4: C2 1.34
C5: C2 1.50, N6 1.45, C7 1.49, H9 1.08
N6: C5 1.45, C7 1.48, H10 1.02
C7: C5 1.49, N6 1.48, Si8 1.86, H11 1.08
Si8: C7 1.86, H12 1.47, H13 1.47, H14 1.47

SMILES: FC(F)(F)[C@H]1N[C@@H]1[SiH3]

Positions:
N1 1.71 1.13 0.69
C2 1.93 -0.27 0.32
C3 0.75 -1.15 0.73
C4 -0.52 -0.77 0.02
C5 -1.30 0.45 0.41
N6 -1.11 1.51 -0.59
N7 -0.87 -1.54 -0.95
O8 -2.05 -1.07 -1.57
H9 1.01 1.54 0.07
H10 2.56 1.65 0.56
H11 2.11 -0.41 -0.75
H12 2.81 -0.62 0.85
H13 0.98 -2.18 0.49
H14 0.59 -1.05 1.80
H15 -2.35 0.16 0.54
H16 -0.92 0.81 1.37
H17 -1.52 1.21 -1.46
H18 -1.60 2.34 -0.30
H19 -2.21 -1.75 -2.23

Bonds of each atom but hydrogen, with their lengths:
N1: C2 1.46, H9 1.02, H10 1.00
C2: N1 1.46, C3 1.53, H11 1.09, H12 1.09
C3: C2 1.53, C4 1.50, H13 1.08, H14 1.09
C4: C3 1.50, C5 1.50, N7 1.29
C5: C4 1.50, N6 1.47, H15 1.10, H16 1.09
N6: C5 1.47, H17 1.01, H18 1.01
N7: C4 1.29, O8 1.41
O8: N7 1.41, H19 0.96

Double bond: C4=N7

SMILES: NCC/C(CN)=N/O